Distorted molecules, computed positions (Å) and forces (kcal/mol/Å, ±0.2). Atoms in the order of the SMILES, hydrogens last

[N-]=[N+]=CCl:

Energy above the relaxed shape: 8.3 kcal/mol

| atom | x (Å) | y (Å) | z (Å) | Fx (kcal/mol/Å) | Fy (kcal/mol/Å) | Fz (kcal/mol/Å) |
| --- | --- | --- | --- | --- | --- | --- |
| N1 | -1.201 | -1.272 | -0.746 | -121.0 | -125.0 | -89.1 |
| N2 | -0.526 | -0.623 | -0.214 | 128.2 | 141.1 | 75.9 |
| C3 | 0.268 | 0.300 | 0.279 | -23.2 | -37.2 | 56.4 |
| Cl4 | 1.123 | 1.349 | -0.683 | 13.7 | 16.1 | -21.5 |
| H5 | 0.376 | 0.254 | 1.373 | 2.2 | 5.0 | -21.7 |

Bond to hydrogen, length, relaxed length, force on H away from its neighbour:
C3–H5 1.100 1.072 -21.6

C[S@@](=O)[C@H](O)[C@@H](O)C=O:

Energy above the relaxed shape: 109.5 kcal/mol

| atom | x (Å) | y (Å) | z (Å) | Fx (kcal/mol/Å) | Fy (kcal/mol/Å) | Fz (kcal/mol/Å) |
| --- | --- | --- | --- | --- | --- | --- |
| C1 | -1.658 | -0.836 | 1.793 | -59.3 | 119.0 | -131.7 |
| S2 | -0.080 | -0.039 | 1.433 | 34.9 | -79.0 | -15.9 |
| O3 | 0.886 | -1.384 | 1.332 | -38.4 | 66.2 | 3.3 |
| C4 | -0.508 | -0.069 | -0.653 | 0.4 | 107.0 | 93.5 |
| O5 | -0.350 | -1.271 | -0.847 | 8.0 | -206.8 | -52.2 |
| C6 | 0.485 | 0.777 | -1.209 | 65.1 | 114.6 | 134.0 |
| O7 | 0.170 | 2.226 | -0.803 | -24.5 | -77.1 | -34.8 |
| C8 | 2.023 | 0.569 | -0.638 | -17.3 | 30.2 | -78.9 |
| O9 | 2.652 | 1.601 | -0.407 | -16.2 | -51.5 | 12.7 |
| H10 | -1.595 | -1.257 | 2.644 | 1.1 | -47.6 | 152.3 |
| H11 | -1.815 | -1.646 | 1.166 | 6.3 | -32.4 | -43.5 |
| H12 | -2.640 | -0.142 | 1.537 | 60.8 | -31.3 | 30.0 |
| H13 | -1.414 | 0.575 | -0.488 | -7.6 | -43.0 | -16.6 |
| H14 | 0.473 | -2.030 | -0.529 | -61.1 | 99.8 | 8.3 |
| H15 | 0.569 | 0.729 | -2.192 | 8.6 | -7.6 | -106.2 |
| H16 | 1.035 | 2.456 | -0.523 | 32.8 | 24.9 | 14.4 |
| H17 | 2.448 | -0.388 | -1.061 | 6.4 | 14.5 | 31.1 |

Bond to hydrogen, length, relaxed length, force on H away from its neighbour:
C1–H10 0.952 1.087 157.3
C1–H11 1.036 1.088 50.7
C1–H12 1.229 1.088 -72.5
C4–H13 1.124 1.089 -21.0
O5–H14 1.164 0.981 -106.0
C6–H15 0.988 1.098 106.8
O7–H16 0.938 0.970 40.7
C8–H17 1.129 1.096 -21.5